Conformers of O=C(Cc1ncco1)[C@@H]1CNCC[C@]2([N+](=O)[O-])CCCN[C@@H]12 (computed, gas phase, atoms numbered as in the SMILES, hydrogens last, machine-learned potential, ±0.1 kcal/mol)

conformer,shape,relative energy (kcal/mol)
1,O1-C2-C3-C4 120°; C2-C3-C4-N5 104°; O1-C2-C9-C10 -87°; C13-C14-N15-O16 144°; C13 on C14 equatorial; N15 on C14 axial; C9 on C22 equatorial; hydrogen bond N21-H···O16 2.29 Å,0.00
2,O1-C2-C3-C4 125°; C2-C3-C4-N5 88°; O1-C2-C9-C10 65°; C13-C14-N15-O16 128°; C13 on C14 equatorial; N15 on C14 axial; C9 on C22 equatorial,0.40
3,O1-C2-C3-C4 -5°; C2-C3-C4-N5 -98°; O1-C2-C9-C10 64°; C13-C14-N15-O16 142°; C13 on C14 equatorial; N15 on C14 axial; C9 on C22 equatorial; hydrogen bond N21-H···O16 2.23 Å,1.03
4,O1-C2-C3-C4 -4°; C2-C3-C4-N5 105°; O1-C2-C9-C10 62°; C13-C14-N15-O16 -41°; C13 on C14 equatorial; N15 on C14 axial; C9 on C22 equatorial; hydrogen bond N21-H···O17 2.24 Å,1.30
5,O1-C2-C3-C4 -130°; C2-C3-C4-N5 31°; O1-C2-C9-C10 62°; C13-C14-N15-O16 -56°; C13 on C14 equatorial; N15 on C14 axial; C9 on C22 equatorial; hydrogen bond N21-H···O17 2.28 Å,3.85